## Reaction thermochemistry (computed, gas phase, 298.15 K, ±0.5 kcal/mol)

{"reaction": "CSCSCBr + ClCl = CSC(Cl)SCBr + Cl", "type": "chlorination of a saturated carbon", "reaction_enthalpy_kcal_per_mol": -25.8}
{"reaction": "CSCSCBr + ClCl = CSCSC(Cl)Br + Cl", "type": "chlorination of a saturated carbon", "reaction_enthalpy_kcal_per_mol": -23.5}